Conformers, computed (gas phase, atoms numbered as in the SMILES, hydrogens last, ±0.4 kJ/mol)

Cn1nc(CN)c(C[C@H]2CCC[C@@H]3SC[C@@H]23)n1:

conformer: shape | ΔE (kJ/mol)
1: N3-C4-C5-N6 -135°; C4-C5-N6-H23 64°; C4-C7-C8-C9 111°; C7-C8-C9-C10 178°; C8 on C9 axial; S14 on C13 equatorial; C15 on C16 equatorial | 0.0
2: N3-C4-C5-N6 -136°; C4-C5-N6-H23 -178°; C4-C7-C8-C9 108°; C7-C8-C9-C10 180°; C8 on C9 axial; S14 on C13 equatorial; C15 on C16 equatorial | 0.2
3: N3-C4-C5-N6 -44°; C4-C5-N6-H23 57°; C4-C7-C8-C9 76°; C7-C8-C9-C10 66°; C8 on C9 axial; S14 on C13 equatorial; C15 on C16 equatorial | 3.0
4: N3-C4-C5-N6 72°; C4-C5-N6-H23 -58°; C4-C7-C8-C9 -70°; C7-C8-C9-C10 167°; C8 on C9 axial; S14 on C13 equatorial; C15 on C16 equatorial | 5.2

Cn1nc(CO[C@H]2C[C@H](NN)[C@@H](OC(F)(F)F)O2)cc1C(F)F:

1: N3-C4-C5-O6 113°; C4-C5-O6-C7 175°; C5-O6-C7-C8 177°; C8-C9-N10-N11 176°; C9-N10-N11-H34 155° | 0.0
2: N3-C4-C5-O6 116°; C4-C5-O6-C7 170°; C5-O6-C7-C8 -176°; C8-C9-N10-N11 176°; C9-N10-N11-H34 159° | 0.6
3: N3-C4-C5-O6 -87°; C4-C5-O6-C7 -54°; C5-O6-C7-C8 -169°; C8-C9-N10-N11 177°; C9-N10-N11-H34 -154° | 2.0
4: N3-C4-C5-O6 103°; C4-C5-O6-C7 -74°; C5-O6-C7-C8 -179°; C8-C9-N10-N11 63°; C9-N10-N11-H34 86° | 3.0
5: N3-C4-C5-O6 85°; C4-C5-O6-C7 87°; C5-O6-C7-C8 172°; C8-C9-N10-N11 177°; C9-N10-N11-H34 158° | 7.5

Cn1nc(CO[C@H]2C[C@@H](NN)[C@H](OC(F)(F)F)O2)cc1C(F)F:

1: N3-C4-C5-O6 -99°; C4-C5-O6-C7 60°; C5-O6-C7-C8 162°; C8-C9-N10-N11 -62°; C9-N10-N11-H34 93° | 0.0
2: N3-C4-C5-O6 126°; C4-C5-O6-C7 -70°; C5-O6-C7-C8 176°; C8-C9-N10-N11 -71°; C9-N10-N11-H34 36° | 2.2
3: N3-C4-C5-O6 -127°; C4-C5-O6-C7 80°; C5-O6-C7-C8 176°; C8-C9-N10-N11 -72°; C9-N10-N11-H34 -82°; hydrogen bond N10-H···O6 2.29 Å | 4.0
4: N3-C4-C5-O6 -130°; C4-C5-O6-C7 92°; C5-O6-C7-C8 -62°; C8-C9-N10-N11 -69°; C9-N10-N11-H34 -145° | 6.4
5: N3-C4-C5-O6 124°; C4-C5-O6-C7 -71°; C5-O6-C7-C8 173°; C8-C9-N10-N11 -180°; C9-N10-N11-H34 -30° | 11.4

Cn1nc(F)c(S(=O)(=O)CNCC2CCCC2)n1:

1: C4-C6-S7-O8 170°; C6-S7-C10-N11 -82°; S7-C10-N11-C12 63°; C10-N11-C12-C13 61°; N11-C12-C13-C14 -180° | 0.0
2: C4-C6-S7-O8 153°; C6-S7-C10-N11 60°; S7-C10-N11-C12 -173°; C10-N11-C12-C13 180°; N11-C12-C13-C14 -179° | 0.1
3: C4-C6-S7-O8 169°; C6-S7-C10-N11 -84°; S7-C10-N11-C12 69°; C10-N11-C12-C13 172°; N11-C12-C13-C14 64° | 0.2
4: C4-C6-S7-O8 150°; C6-S7-C10-N11 161°; S7-C10-N11-C12 67°; C10-N11-C12-C13 176°; N11-C12-C13-C14 64° | 2.0
5: C4-C6-S7-O8 20°; C6-S7-C10-N11 59°; S7-C10-N11-C12 -169°; C10-N11-C12-C13 -61°; N11-C12-C13-C14 -59° | 2.1

Cn1nc(F)nc1CS[C@H]1[C@H]2CCCCN[C@@H]21:

1: N6-C7-C8-S9 -107°; C7-C8-S9-C10 64°; C8-S9-C10-C11 -143° | 0.0
2: N6-C7-C8-S9 -105°; C7-C8-S9-C10 61°; C8-S9-C10-C11 68° | 8.2
3: N6-C7-C8-S9 -83°; C7-C8-S9-C10 -68°; C8-S9-C10-C11 -145° | 13.4
4: N6-C7-C8-S9 105°; C7-C8-S9-C10 -59°; C8-S9-C10-C11 87° | 14.7

Cn1nc(O)c2c1[C@H](S(C)(=O)=O)C[C@@H](/C=N/O)C2:

1: N3-C4-O5-H22 -1°; C7-C8-S9-C10 -37°; C13-C14-C15-N16 -122°; C15-N16-O17-H31 -179° | 0.0
2: N3-C4-O5-H22 -1°; C7-C8-S9-C10 -31°; C13-C14-C15-N16 4°; C15-N16-O17-H31 179° | 0.6
3: N3-C4-O5-H22 2°; C7-C8-S9-C10 176°; C13-C14-C15-N16 -1°; C15-N16-O17-H31 -180° | 1.1
4: N3-C4-O5-H22 2°; C7-C8-S9-C10 -175°; C13-C14-C15-N16 -112°; C15-N16-O17-H31 178° | 5.1